## Conformers of C=C[C@@H](O/C=C/COC)[C@@H]1CO1 (computed, isolated molecules, atoms numbered as in the SMILES, hydrogens last, ±0.4 kJ/mol)

conformer: shape, ΔE (kJ/mol)
1: C1-C2-C3-O4 1°; C2-C3-O4-C5 -159°; C3-O4-C5-C6 -165°; C5-C6-C7-O8 -111°; C6-C7-O8-C9 70°, 0.00
2: C1-C2-C3-O4 141°; C2-C3-O4-C5 -77°; C3-O4-C5-C6 2°; C5-C6-C7-O8 116°; C6-C7-O8-C9 -70°, 0.44
3: C1-C2-C3-O4 -5°; C2-C3-O4-C5 -82°; C3-O4-C5-C6 6°; C5-C6-C7-O8 -120°; C6-C7-O8-C9 68°, 0.46
4: C1-C2-C3-O4 3°; C2-C3-O4-C5 -160°; C3-O4-C5-C6 -158°; C5-C6-C7-O8 115°; C6-C7-O8-C9 -70°, 3.40
5: C1-C2-C3-O4 2°; C2-C3-O4-C5 -164°; C3-O4-C5-C6 -160°; C5-C6-C7-O8 -6°; C6-C7-O8-C9 178°, 4.54